Calculated forces (±0.9 kJ/mol/Å), one bond to hydrogen stretched or pressed. Atoms in the order of the SMILES, hydrogens last

molecule              bond     relaxed length (Å)  length (Å)  force on H, away from its neighbour (kJ/mol/Å)  energy above the relaxed shape (kJ/mol)
C[SiH2]OCc1ccc(N)cc1  C10–H23  1.083               1.191       -265.9                                          15.9